# Computed vibrations (isolated molecules, harmonic)

## CC(=O)N[C@H]1CC[C@@H](Cc2ccccc2)O[C@H]1OCCN, C16H24N2O3

Frequencies (harmonic, cm-1): 24, 29, 32, 49, 61, 64, 68, 81, 99, 108, 127, 174, 213, 227, 252, 264, 280, 307, 314, 349, 355, 394, 402, 412, 438, 494, 510, 528, 570, 586, 595, 629, 643, 661, 712, 712, 720, 757, 817, 841, 843, 855, 860, 894, 912, 929, 942, 955, 964, 988, 989, 1004, 1006, 1019, 1023, 1038, 1046, 1050, 1061, 1078, 1097, 1101, 1120, 1129, 1146, 1172, 1176, 1178, 1194, 1198, 1225, 1233, 1237, 1263, 1295, 1304, 1316, 1333, 1335, 1340, 1346, 1359, 1378, 1383, 1389, 1400, 1404, 1406, 1422, 1424, 1444, 1484, 1486, 1490, 1494, 1495, 1504, 1507, 1515, 1533, 1573, 1632, 1654, 1660, 1734, 3000, 3010, 3042, 3043, 3050, 3053, 3054, 3054, 3065, 3075, 3094, 3096, 3109, 3121, 3141, 3143, 3165, 3167, 3184, 3194, 3206, 3496, 3515, 3583
Zero-point energy: 1026 kJ/mol
Entropy at 298.15 K (vibrations below 60 cm^-1 counted as 60): 632.5 J/(mol K)
Rotational constants (GHz): 0.523, 0.158, 0.139

## CC(=O)N[C@H]1CC[C@@H](Cc2ccccc2)O[C@@H]1OCCN, C16H24N2O3

Frequencies (harmonic, cm-1): 17, 28, 33, 38, 40, 52, 62, 70, 84, 114, 135, 176, 198, 218, 232, 256, 273, 292, 299, 342, 348, 374, 411, 434, 439, 450, 483, 506, 524, 552, 594, 615, 628, 643, 677, 712, 752, 767, 813, 814, 829, 858, 866, 880, 898, 923, 944, 971, 974, 986, 1003, 1005, 1012, 1019, 1034, 1050, 1057, 1060, 1072, 1081, 1097, 1103, 1123, 1128, 1150, 1155, 1169, 1173, 1199, 1209, 1224, 1231, 1243, 1244, 1269, 1294, 1319, 1326, 1333, 1341, 1352, 1354, 1362, 1378, 1381, 1389, 1403, 1406, 1416, 1423, 1460, 1480, 1480, 1487, 1488, 1494, 1496, 1519, 1532, 1534, 1545, 1631, 1653, 1663, 1748, 2989, 3011, 3024, 3025, 3042, 3051, 3054, 3056, 3068, 3079, 3094, 3095, 3105, 3118, 3138, 3151, 3163, 3179, 3186, 3195, 3206, 3499, 3594, 3650
Zero-point energy: 1024 kJ/mol
Entropy at 298.15 K (vibrations below 60 cm^-1 counted as 60): 638.8 J/(mol K)
Rotational constants (GHz): 0.504, 0.185, 0.167

## C/N=C(\CS(C)(=O)=O)c1ccc(C)cc1, C11H15NO2S

Frequencies (harmonic, cm-1): 17, 31, 35, 47, 91, 105, 137, 160, 204, 218, 230, 265, 311, 334, 343, 361, 411, 415, 451, 459, 489, 515, 569, 615, 649, 705, 727, 737, 804, 822, 843, 859, 892, 963, 968, 973, 997, 1007, 1008, 1039, 1065, 1081, 1122, 1131, 1151, 1165, 1188, 1208, 1243, 1258, 1322, 1323, 1342, 1356, 1378, 1419, 1433, 1437, 1455, 1458, 1462, 1483, 1494, 1501, 1518, 1551, 1616, 1660, 1687, 3034, 3041, 3061, 3095, 3107, 3109, 3123, 3130, 3159, 3167, 3174, 3176, 3177, 3195, 3211
Zero-point energy: 642 kJ/mol
Entropy at 298.15 K (vibrations below 60 cm^-1 counted as 60): 529.9 J/(mol K)
Rotational constants (GHz): 1.002, 0.320, 0.274